**Reaction thermochemistry, calculated (gas phase, 298.15 K, from a machine-learned potential, ±0.03 eV)**

reaction	ΔH (eV)	Gibbs energy of reaction (eV)	log10 K
FC(F)C1NCCCN1 + ClCl (chlorine) -> FC(F)C1NCC(Cl)CN1 + Cl (hydrogen chloride)	-1.351	-1.333	22.5
FC(F)C1NCCCN1 + C (methane) -> CC1NCCCN1 + FCF	0.286	0.209	-3.5
FC(F)C1NCCCS1 + C (methane) -> CC1NCCCS1 + FCF	0.214	0.138	-2.3
FC(F)C1NCCCS1 + ClCl (chlorine) -> FC(F)C1(Cl)NCCCS1 + Cl (hydrogen chloride)	-1.301	-1.257	21.3
FC(F)Cc1nnns1 + ClCl (chlorine) -> FC(F)(Cl)Cc1nnns1 + Cl (hydrogen chloride)	-1.252	-1.205	20.4
FC(F)Cc1nnns1 + C (methane) -> CCc1nnns1 + FCF	0.289	0.208	-3.5
FC(F)Nc1cnon1 + ClCl (chlorine) -> FC(F)(Cl)Nc1cnon1 + Cl (hydrogen chloride)	-1.175	-1.135	19.2
FC(F)Nc1cnon1 + O[N+](=O)[O-] (nitric acid) -> O=[N+]([O-])c1nonc1NC(F)F + O (water)	-0.871	-0.811	13.7
FC(F)OC1CCS1 + ClCl (chlorine) -> FC(F)(Cl)OC1CCS1 + Cl (hydrogen chloride)	-1.143	-1.112	18.8
FC(F)OC1CCS1 + ClCl (chlorine) -> FC(F)OC1CC(Cl)S1 + Cl (hydrogen chloride)	-1.252	-1.224	20.7
FC(F)Oc1ncns1 + O[N+](=O)[O-] (nitric acid) -> O=[N+]([O-])c1nsc(OC(F)F)n1 + O (water)	-0.883	-0.825	13.9
FC(F)Oc1ncns1 + ClCl (chlorine) -> FC(F)Oc1nc(Cl)ns1 + Cl (hydrogen chloride)	-1.168	-1.143	19.3
FC(F)Sc1nnsn1 + OO (hydrogen peroxide) -> O=S(c1nnsn1)C(F)F + O (water)	-1.690	-1.641	27.7
FC(F)Sc1nnsn1 + ClCl (chlorine) -> FC(F)(Cl)Sc1nnsn1 + Cl (hydrogen chloride)	-1.075	-1.030	17.4
FC(F)c1cc[nH]c1 + O[N+](=O)[O-] (nitric acid) -> O=[N+]([O-])c1c[nH]cc1C(F)F + O (water)	-1.256	-1.181	20.0
FC(F)c1cc[nH]c1 + C (methane) -> Cc1cc[nH]c1 + FCF	0.319	0.238	-4.0
FC(F)c1ccnnn1 + C (methane) -> Cc1ccnnn1 + FCF	0.075	-0.020	0.3
FC(F)c1ccnnn1 + ClCl (chlorine) -> FC(F)c1nnncc1Cl + Cl (hydrogen chloride)	-1.095	-1.066	18.0
FC(F)c1ccoc1 + O[N+](=O)[O-] (nitric acid) -> O=[N+]([O-])c1occc1C(F)F + O (water)	-1.014	-0.947	16.0
FC(F)c1ccoc1 + ClCl (chlorine) -> FC(F)c1ccoc1Cl + Cl (hydrogen chloride)	-1.143	-1.121	19.0
FC(F)c1ccsn1 + O[N+](=O)[O-] (nitric acid) -> O=[N+]([O-])c1cc(C(F)F)ns1 + O (water)	-0.936	-0.883	14.9
FC(F)c1cn[nH]c1 + O[N+](=O)[O-] (nitric acid) -> O=[N+]([O-])c1n[nH]cc1C(F)F + O (water)	-1.089	-1.015	17.2
FC(F)c1cn[nH]c1 + ClCl (chlorine) -> FC(F)(Cl)c1cn[nH]c1 + Cl (hydrogen chloride)	-1.286	-1.247	21.1